Conformers (computed, isolated molecules, atoms numbered as in the SMILES, hydrogens last, from a machine-learned potential, ±0.004 eV)

CC(C)/C=C\[C@@H]1CO1:

conformer: shape | energy above the lowest (eV)
1: C1-C2-C4-C5 134°; C4-C5-C6-C7 98° | 0.000
2: C1-C2-C4-C5 116°; C4-C5-C6-C7 -87° | 0.015
3: C1-C2-C4-C5 -7°; C4-C5-C6-C7 -146° | 0.076
4: C1-C2-C4-C5 35°; C4-C5-C6-C7 125° | 0.114

C[S@@](=O)CC(O)(O)C1CC1:

1: C1-S2-C4-C5 -165°; S2-C4-C5-O6 -55°; C4-C5-O6-H16 175°; C4-C5-O7-H17 -43°; C4-C5-C8-C9 -83°; hydrogen bond O7-H···O3 1.85 Å | 0.000
2: C1-S2-C4-C5 -77°; S2-C4-C5-O6 -54°; C4-C5-O6-H16 44°; C4-C5-O7-H17 -179°; C4-C5-C8-C9 155°; hydrogen bond O6-H···O3 1.79 Å | 0.006
3: C1-S2-C4-C5 -164°; S2-C4-C5-O6 -55°; C4-C5-O6-H16 157°; C4-C5-O7-H17 -43°; C4-C5-C8-C9 78°; hydrogen bond O7-H···O3 1.85 Å | 0.042
4: C1-S2-C4-C5 -80°; S2-C4-C5-O6 -55°; C4-C5-O6-H16 46°; C4-C5-O7-H17 -159°; C4-C5-C8-C9 -78°; hydrogen bond O6-H···O3 1.79 Å | 0.057
5: C1-S2-C4-C5 -165°; S2-C4-C5-O6 66°; C4-C5-O6-H16 -38°; C4-C5-O7-H17 -179°; C4-C5-C8-C9 91°; hydrogen bond O6-H···O3 1.86 Å | 0.076

CP(C)c1ccnnc1NS(=O)(=O)c1n[nH]nc1S(N)(=O)=O:

1: C1-P2-C4-C5 112°; N8-C9-N10-S11 82°; C9-N10-S11-O12 179°; N10-S11-C14-N15 109°; N17-C18-S19-N20 114°; hydrogen bond N10-H···O22 1.99 Å; hydrogen bond N20-H···O12 2.09 Å | 0.000
2: C1-P2-C4-C5 39°; N8-C9-N10-S11 97°; C9-N10-S11-O12 -179°; N10-S11-C14-N15 104°; N17-C18-S19-N20 112°; hydrogen bond N10-H···O22 2.06 Å; hydrogen bond N20-H···O12 2.25 Å | 0.079
3: C1-P2-C4-C5 -57°; N8-C9-N10-S11 16°; C9-N10-S11-O12 159°; N10-S11-C14-N15 -116°; N17-C18-S19-N20 -109°; hydrogen bond N20-H···O12 2.20 Å | 0.095
4: C1-P2-C4-C5 -62°; N8-C9-N10-S11 100°; C9-N10-S11-O12 49°; N10-S11-C14-N15 95°; N17-C18-S19-N20 -140° | 0.225
5: C1-P2-C4-C5 -2°; N8-C9-N10-S11 89°; C9-N10-S11-O12 -146°; N10-S11-C14-N15 74°; N17-C18-S19-N20 124°; hydrogen bond N20-H···O13 2.15 Å | 0.225

CS(=O)(=O)Oc1ccc(Br)cc1:

1: C1-S2-O5-C6 72°; S2-O5-C6-C7 71° | 0.000
2: C1-S2-O5-C6 -180°; S2-O5-C6-C7 -91° | 0.012
3: C1-S2-O5-C6 179°; S2-O5-C6-C7 1° | 0.064